Bond lengths and angles of O=C(O)[C@]1(/C=C\[C@H]2CSc3cnccc32)COCc2cscc21 (computed, gas phase, atoms numbered as in the SMILES, hydrogens last)

bond,length (Å)
O1=C2,1.202
C2-O3,1.348
C2-C4,1.525
C4-C5,1.519
C5=C6,1.335
C6-C7,1.503
C7-C8,1.539
C8-S9,1.826
S9-C10,1.758
C10:C11,1.390
C11:N12,1.336
N12:C13,1.336
C13:C14,1.393
C14:C15,1.385
C4-C16,1.545
C16-O17,1.412
O17-C18,1.417
C18-C19,1.502
C19:C20,1.366
C20:S21,1.710
S21:C22,1.707
C22:C23,1.369
C23-C4,1.518
C15-C7,1.510
C23:C19,1.427
C15:C10,1.394
O3-H24,0.966
C5-H25,1.084
C6-H26,1.086
C7-H27,1.085
C8-H28,1.086
C8-H29,1.089
C11-H30,1.082
C13-H31,1.082
C14-H32,1.082
C16-H33,1.087
C16-H34,1.093
C18-H35,1.088
C18-H36,1.096
C20-H37,1.078
C22-H38,1.077

angle,value (degrees)
O1-C2-O3,122.4
O1-C2-C4,125.5
O3-C2-C4,112.2
C2-C4-C5,108.8
C2-C4-C16,107.6
C2-C4-C23,107.8
C5-C4-C16,110.1
C5-C4-C23,114.7
C16-C4-C23,107.7
C4-C5-C6,129.4
C5-C6-C7,129.4
C6-C7-C8,110.6
C6-C7-C15,109.3
C8-C7-C15,104.9